## Enthalpies of homolysis (calculated, gas phase, 298.15 K, some bonds left out, ±0.6 kcal/mol)

### CC(C)(C)c1cncc(F)c1

{"bond": "C-F", "radicals_formed": "CC(C)(C)c1c[c]cnc1 + [F]", "enthalpy_of_homolysis_kcal_per_mol": 125.4}
{"bond": "C-H", "radicals_formed": "CC(C)(C)c1[c]c(F)cnc1 + [H]", "enthalpy_of_homolysis_kcal_per_mol": 113.5}
{"bond": "C-H", "radicals_formed": "CC(C)(C)c1cn[c]c(F)c1 + [H]", "enthalpy_of_homolysis_kcal_per_mol": 108.1}
{"bond": "C-H", "radicals_formed": "CC(C)(C)c1[c]ncc(F)c1 + [H]", "enthalpy_of_homolysis_kcal_per_mol": 106.5}
{"bond": "C-H", "radicals_formed": "[CH2]C(C)(C)c1cncc(F)c1 + [H]", "enthalpy_of_homolysis_kcal_per_mol": 102.2}
{"bond": "C-C", "radicals_formed": "C[C](C)C + Fc1c[c]cnc1", "enthalpy_of_homolysis_kcal_per_mol": 99.3}
{"bond": "C-C", "radicals_formed": "[CH3] + C[C](C)c1cncc(F)c1", "enthalpy_of_homolysis_kcal_per_mol": 75.9}

### CC(CCc1ccccc1)CCc1ccccc1

{"bond": "C-H", "radicals_formed": "CC(CCc1cc[c]cc1)CCc1ccccc1 + [H]", "enthalpy_of_homolysis_kcal_per_mol": 112.6}
{"bond": "C-H", "radicals_formed": "CC(CCc1c[c]ccc1)CCc1ccccc1 + [H]", "enthalpy_of_homolysis_kcal_per_mol": 112.4}
{"bond": "C-H", "radicals_formed": "CC(CCc1[c]cccc1)CCc1ccccc1 + [H]", "enthalpy_of_homolysis_kcal_per_mol": 112.1}
{"bond": "C-C", "radicals_formed": "[CH2]CC(C)CCc1ccccc1 + [c]1ccccc1", "enthalpy_of_homolysis_kcal_per_mol": 102.9}
{"bond": "C-H", "radicals_formed": "[CH2]C(CCc1ccccc1)CCc1ccccc1 + [H]", "enthalpy_of_homolysis_kcal_per_mol": 101.2}
{"bond": "C-H", "radicals_formed": "CC([CH]Cc1ccccc1)CCc1ccccc1 + [H]", "enthalpy_of_homolysis_kcal_per_mol": 98.3}
{"bond": "C-H", "radicals_formed": "C[C](CCc1ccccc1)CCc1ccccc1 + [H]", "enthalpy_of_homolysis_kcal_per_mol": 97.1}
{"bond": "C-C", "radicals_formed": "C[CH]CCc1ccccc1 + [CH2]Cc1ccccc1", "enthalpy_of_homolysis_kcal_per_mol": 88.6}
{"bond": "C-H", "radicals_formed": "CC(C[CH]c1ccccc1)CCc1ccccc1 + [H]", "enthalpy_of_homolysis_kcal_per_mol": 87.5}
{"bond": "C-C", "radicals_formed": "[CH3] + [CH](CCc1ccccc1)CCc1ccccc1", "enthalpy_of_homolysis_kcal_per_mol": 86.8}
{"bond": "C-C", "radicals_formed": "[CH2]C(C)CCc1ccccc1 + [CH2]c1ccccc1", "enthalpy_of_homolysis_kcal_per_mol": 77.6}

### CC(C)(C)Cc1ncn[nH]1

{"bond": "C-H", "radicals_formed": "CC(C)(C)Cc1n[c]n[nH]1 + [H]", "enthalpy_of_homolysis_kcal_per_mol": 118.4}
{"bond": "C-C", "radicals_formed": "[CH2]C(C)(C)C + [c]1ncn[nH]1", "enthalpy_of_homolysis_kcal_per_mol": 112.6}
{"bond": "N-H", "radicals_formed": "CC(C)(C)CC1=NC=N[N]1 + [H]", "enthalpy_of_homolysis_kcal_per_mol": 106.0}
{"bond": "C-H", "radicals_formed": "[CH2]C(C)(C)Cc1ncn[nH]1 + [H]", "enthalpy_of_homolysis_kcal_per_mol": 102.3}
{"bond": "C-H", "radicals_formed": "CC(C)(C)[CH]c1ncn[nH]1 + [H]", "enthalpy_of_homolysis_kcal_per_mol": 92.9}
{"bond": "C-C", "radicals_formed": "[CH3] + C[C](C)Cc1ncn[nH]1", "enthalpy_of_homolysis_kcal_per_mol": 87.7}
{"bond": "C-C", "radicals_formed": "C[C](C)C + [CH2]c1ncn[nH]1", "enthalpy_of_homolysis_kcal_per_mol": 78.0}

### CC1(C(=O)OCC(=O)C2CCCC2)CC(S)SC([N+](=O)[O-])C1

{"bond": "C-O", "radicals_formed": "CC1([C]=O)CC(S)SC([N+](=O)[O-])C1 + [O]CC(=O)C1CCCC1", "enthalpy_of_homolysis_kcal_per_mol": 103.6}
{"bond": "C-H", "radicals_formed": "[CH2]C1(C(=O)OCC(=O)C2CCCC2)CC(S)SC([N+](=O)[O-])C1 + [H]", "enthalpy_of_homolysis_kcal_per_mol": 102.6}
{"bond": "C-H", "radicals_formed": "CC1(C(=O)OCC(=O)C2CCCC2)[CH]C(S)SC([N+](=O)[O-])C1 + [H]", "enthalpy_of_homolysis_kcal_per_mol": 101.4}
{"bond": "C-H", "radicals_formed": "CC1(C(=O)OCC(=O)C2CCCC2)[CH]C([N+](=O)[O-])SC(S)C1 + [H]", "enthalpy_of_homolysis_kcal_per_mol": 100.9}
{"bond": "C-H", "radicals_formed": "CC1(C(=O)OCC(=O)C2[CH]CCC2)CC(S)SC([N+](=O)[O-])C1 + [H]", "enthalpy_of_homolysis_kcal_per_mol": 97.9}
{"bond": "C-H", "radicals_formed": "CC1(C(=O)OCC(=O)C2C[CH]CC2)CC(S)SC([N+](=O)[O-])C1 + [H]", "enthalpy_of_homolysis_kcal_per_mol": 97.2}
{"bond": "C-H", "radicals_formed": "CC1(C(=O)O[CH]C(=O)C2CCCC2)CC(S)SC([N+](=O)[O-])C1 + [H]", "enthalpy_of_homolysis_kcal_per_mol": 94.3}
{"bond": "C-C", "radicals_formed": "C[C]1CC(S)SC([N+](=O)[O-])C1 + O=[C]OCC(=O)C1CCCC1", "enthalpy_of_homolysis_kcal_per_mol": 91.9}
{"bond": "C-H", "radicals_formed": "CC1(C(=O)OCC(=O)C2CCCC2)C[C](S)SC([N+](=O)[O-])C1 + [H]", "enthalpy_of_homolysis_kcal_per_mol": 90.2}
{"bond": "S-H", "radicals_formed": "CC1(C(=O)OCC(=O)C2CCCC2)CC([S])SC([N+](=O)[O-])C1 + [H]", "enthalpy_of_homolysis_kcal_per_mol": 88.2}
{"bond": "C-O", "radicals_formed": "CC1(C([O])=O)CC(S)SC([N+](=O)[O-])C1 + [CH2]C(=O)C1CCCC1", "enthalpy_of_homolysis_kcal_per_mol": 87.2}
{"bond": "C-H", "radicals_formed": "CC1(C(=O)OCC(=O)[C]2CCCC2)CC(S)SC([N+](=O)[O-])C1 + [H]", "enthalpy_of_homolysis_kcal_per_mol": 86.8}
{"bond": "C-C", "radicals_formed": "[CH2]OC(=O)C1(C)CC(S)SC([N+](=O)[O-])C1 + O=[C]C1CCCC1", "enthalpy_of_homolysis_kcal_per_mol": 86.3}
{"bond": "C-C", "radicals_formed": "CC1(C(=O)OC[C]=O)CC(S)SC([N+](=O)[O-])C1 + [CH]1CCCC1", "enthalpy_of_homolysis_kcal_per_mol": 84.9}
{"bond": "C-C", "radicals_formed": "[CH3] + O=C(OCC(=O)C1CCCC1)[C]1CC(S)SC([N+](=O)[O-])C1", "enthalpy_of_homolysis_kcal_per_mol": 83.6}
{"bond": "C-S", "radicals_formed": "CC1(C(=O)OCC(=O)C2CCCC2)C[CH]SC([N+](=O)[O-])C1 + [SH]", "enthalpy_of_homolysis_kcal_per_mol": 68.9}

### CSCC(=O)Nc1cccc(C2CC2)c1

{"bond": "C-H", "radicals_formed": "CSCC(=O)Nc1[c]ccc(C2CC2)c1 + [H]", "enthalpy_of_homolysis_kcal_per_mol": 113.7}
{"bond": "C-H", "radicals_formed": "CSCC(=O)Nc1cc[c]c(C2CC2)c1 + [H]", "enthalpy_of_homolysis_kcal_per_mol": 113.5}
{"bond": "C-C", "radicals_formed": "CSCC(=O)Nc1c[c]ccc1 + [CH]1CC1", "enthalpy_of_homolysis_kcal_per_mol": 113.1}
{"bond": "C-H", "radicals_formed": "CSCC(=O)Nc1c[c]cc(C2CC2)c1 + [H]", "enthalpy_of_homolysis_kcal_per_mol": 112.7}
{"bond": "C-H", "radicals_formed": "CSCC(=O)Nc1[c]c(C2CC2)ccc1 + [H]", "enthalpy_of_homolysis_kcal_per_mol": 112.6}
{"bond": "C-N", "radicals_formed": "CSCC([NH])=O + [c]1cccc(C2CC2)c1", "enthalpy_of_homolysis_kcal_per_mol": 112.5}
{"bond": "C-H", "radicals_formed": "CSCC(=O)Nc1cccc(C2[CH]C2)c1 + [H]", "enthalpy_of_homolysis_kcal_per_mol": 108.5}
{"bond": "C-H", "radicals_formed": "CSCC(=O)Nc1cccc([C]2CC2)c1 + [H]", "enthalpy_of_homolysis_kcal_per_mol": 98.2}
{"bond": "N-H", "radicals_formed": "CSCC(=O)[N]c1cccc(C2CC2)c1 + [H]", "enthalpy_of_homolysis_kcal_per_mol": 97.9}
{"bond": "C-H", "radicals_formed": "[CH2]SCC(=O)Nc1cccc(C2CC2)c1 + [H]", "enthalpy_of_homolysis_kcal_per_mol": 95.6}
{"bond": "C-H", "radicals_formed": "CS[CH]C(=O)Nc1cccc(C2CC2)c1 + [H]", "enthalpy_of_homolysis_kcal_per_mol": 90.4}
{"bond": "C-N", "radicals_formed": "CSC[C]=O + [NH]c1cccc(C2CC2)c1", "enthalpy_of_homolysis_kcal_per_mol": 86.1}
{"bond": "C-C", "radicals_formed": "[CH2]SC + O=[C]Nc1cccc(C2CC2)c1", "enthalpy_of_homolysis_kcal_per_mol": 81.5}
{"bond": "C-S", "radicals_formed": "[CH3] + O=C(C[S])Nc1cccc(C2CC2)c1", "enthalpy_of_homolysis_kcal_per_mol": 74.7}
{"bond": "C-S", "radicals_formed": "C[S] + [CH2]C(=O)Nc1cccc(C2CC2)c1", "enthalpy_of_homolysis_kcal_per_mol": 71.3}

### C=CC(C=O)P(C)C

{"bond": "C-H", "radicals_formed": "[CH]=CC(C=O)P(C)C + [H]", "enthalpy_of_homolysis_kcal_per_mol": 110.9}
{"bond": "C-H", "radicals_formed": "C=[C]C(C=O)P(C)C + [H]", "enthalpy_of_homolysis_kcal_per_mol": 109.0}
{"bond": "C-H", "radicals_formed": "[CH2]P(C)C(C=C)C=O + [H]", "enthalpy_of_homolysis_kcal_per_mol": 98.3}
{"bond": "C-H", "radicals_formed": "C=CC([C]=O)P(C)C + [H]", "enthalpy_of_homolysis_kcal_per_mol": 89.8}
{"bond": "C-C", "radicals_formed": "[CH]=C + CP(C)[CH]C=O", "enthalpy_of_homolysis_kcal_per_mol": 87.6}
{"bond": "C-H", "radicals_formed": "C=C[C](C=O)P(C)C + [H]", "enthalpy_of_homolysis_kcal_per_mol": 81.1}
{"bond": "C-P", "radicals_formed": "C=CC(C=O)[P]C + [CH3]", "enthalpy_of_homolysis_kcal_per_mol": 74.3}
{"bond": "C-C", "radicals_formed": "C=C[CH]P(C)C + [CH]=O", "enthalpy_of_homolysis_kcal_per_mol": 67.8}
{"bond": "C-P", "radicals_formed": "C=C[CH]C=O + C[P]C", "enthalpy_of_homolysis_kcal_per_mol": 53.9}

### COc1cccc(C(=O)Nc2cnoc2)c1

{"bond": "C-H", "radicals_formed": "COc1cccc(C(=O)Nc2[c]onc2)c1 + [H]", "enthalpy_of_homolysis_kcal_per_mol": 120.5}
{"bond": "C-H", "radicals_formed": "COc1cccc(C(=O)Nc2[c]noc2)c1 + [H]", "enthalpy_of_homolysis_kcal_per_mol": 117.1}
{"bond": "C-N", "radicals_formed": "COc1cccc(C([NH])=O)c1 + [c]1cnoc1", "enthalpy_of_homolysis_kcal_per_mol": 114.9}
{"bond": "C-H", "radicals_formed": "COc1[c]ccc(C(=O)Nc2cnoc2)c1 + [H]", "enthalpy_of_homolysis_kcal_per_mol": 113.6}
{"bond": "C-H", "radicals_formed": "COc1c[c]cc(C(=O)Nc2cnoc2)c1 + [H]", "enthalpy_of_homolysis_kcal_per_mol": 113.0}
{"bond": "C-H", "radicals_formed": "COc1[c]c(C(=O)Nc2cnoc2)ccc1 + [H]", "enthalpy_of_homolysis_kcal_per_mol": 111.7}
{"bond": "C-H", "radicals_formed": "COc1cc[c]c(C(=O)Nc2cnoc2)c1 + [H]", "enthalpy_of_homolysis_kcal_per_mol": 111.5}
{"bond": "C-C", "radicals_formed": "COc1c[c]ccc1 + O=[C]Nc1cnoc1", "enthalpy_of_homolysis_kcal_per_mol": 103.7}
{"bond": "C-O", "radicals_formed": "C[O] + O=C(Nc1cnoc1)c1c[c]ccc1", "enthalpy_of_homolysis_kcal_per_mol": 103.0}
{"bond": "C-H", "radicals_formed": "[CH2]Oc1cccc(C(=O)Nc2cnoc2)c1 + [H]", "enthalpy_of_homolysis_kcal_per_mol": 98.4}
{"bond": "N-H", "radicals_formed": "COc1cccc(C(=O)[N]c2cnoc2)c1 + [H]", "enthalpy_of_homolysis_kcal_per_mol": 93.7}
{"bond": "C-N", "radicals_formed": "COc1cccc([C]=O)c1 + [NH]c1cnoc1", "enthalpy_of_homolysis_kcal_per_mol": 83.9}
{"bond": "C-O", "radicals_formed": "[CH3] + [O]c1cccc(C(=O)Nc2cnoc2)c1", "enthalpy_of_homolysis_kcal_per_mol": 66.9}

### c1cc2sccc2cn1

{"bond": "C-H", "radicals_formed": "[c]1cc2cnccc2s1 + [H]", "enthalpy_of_homolysis_kcal_per_mol": 117.3}
{"bond": "C-H", "radicals_formed": "[c]1csc2ccncc12 + [H]", "enthalpy_of_homolysis_kcal_per_mol": 116.1}
{"bond": "C-H", "radicals_formed": "[c]1cncc2ccsc12 + [H]", "enthalpy_of_homolysis_kcal_per_mol": 113.9}
{"bond": "C-H", "radicals_formed": "[c]1cc2sccc2cn1 + [H]", "enthalpy_of_homolysis_kcal_per_mol": 108.3}
{"bond": "C-H", "radicals_formed": "[c]1nccc2sccc12 + [H]", "enthalpy_of_homolysis_kcal_per_mol": 106.3}